Calculated vibrations (gas phase, harmonic)

**FC(F)(F)O/N=C(/Cl)c1nsc(Cl)n1, C4Cl2F3N3OS**

Vibrational wavenumbers, cm⁻¹: 15, 32, 61, 72, 126, 134, 194, 235, 272, 284, 304, 375, 444, 450, 482, 542, 574, 612, 626, 630, 696, 732, 746, 835, 884, 929, 1018, 1085, 1113, 1258, 1266, 1308, 1333, 1426, 1505, 1675
Zero-point energy: 34.7 kcal/mol
Entropy at 298.15 K (vibrations below 60 cm^-1 counted as 60): 481.7 J/(mol K)
Rotational constants (GHz): 0.757, 0.255, 0.217

**FC(F)(F)O/N=C(\Cl)c1nsc(Cl)n1, C4Cl2F3N3OS**

Vibrational wavenumbers, cm⁻¹: 22, 44, 61, 61, 125, 158, 207, 239, 251, 278, 325, 364, 452, 474, 510, 536, 580, 608, 625, 627, 693, 741, 754, 845, 869, 929, 1031, 1077, 1104, 1252, 1263, 1310, 1371, 1454, 1505, 1644
Zero-point energy: 34.9 kcal/mol
Entropy at 298.15 K (vibrations below 60 cm^-1 counted as 60): 481.5 J/(mol K)
Rotational constants (GHz): 0.831, 0.235, 0.189

**N#Cc1ccc(C[SiH2]C(=O)O)cc1, C9H9NO2Si**

Vibrational wavenumbers, cm⁻¹: 21, 34, 61, 73, 108, 143, 158, 242, 293, 337, 388, 408, 411, 442, 463, 548, 554, 573, 649, 654, 680, 696, 722, 743, 749, 796, 838, 854, 861, 881, 952, 975, 992, 1041, 1105, 1147, 1154, 1191, 1200, 1223, 1246, 1317, 1327, 1347, 1446, 1451, 1546, 1609, 1659, 1750, 2261, 2277, 2281, 3050, 3107, 3179, 3196, 3210, 3211, 3708
Zero-point energy: 99.4 kcal/mol
Entropy at 298.15 K (vibrations below 60 cm^-1 counted as 60): 477.5 J/(mol K)
Rotational constants (GHz): 1.375, 0.359, 0.324

**N#C/C=C\[C@H](O)F, C4H4FNO**

Vibrational wavenumbers, cm⁻¹: 43, 121, 200, 323, 356, 371, 420, 578, 594, 694, 779, 912, 991, 1034, 1074, 1159, 1212, 1298, 1372, 1396, 1491, 1696, 2279, 3085, 3201, 3217, 3836
Zero-point energy: 48.2 kcal/mol
Entropy at 298.15 K (vibrations below 60 cm^-1 counted as 60): 350.0 J/(mol K)
Rotational constants (GHz): 4.999, 1.511, 1.470